**Computed conformers (isolated molecules, atoms numbered as in the SMILES, hydrogens last, ±0.004 eV)**

Cc1ccc(C(=O)Oc2c(N)cccc2S(N)(=O)=O)[nH]1

conformer: shape | relative energy (eV)
1: C4-C5-C6-O7 -6°; C5-C6-O8-C9 159°; C6-O8-C9-C10 70°; C9-C10-N11-H26 -170°; C14-C15-S16-N17 -120°; hydrogen bond N11-H···O7 2.08 Å; hydrogen bond N20-H···O18 2.13 Å | 0.000
2: C4-C5-C6-O7 -10°; C5-C6-O8-C9 171°; C6-O8-C9-C10 115°; C9-C10-N11-H26 -155°; C14-C15-S16-N17 -89°; hydrogen bond N17-H···O7 2.02 Å | 0.032
3: C4-C5-C6-O7 175°; C5-C6-O8-C9 164°; C6-O8-C9-C10 69°; C9-C10-N11-H26 -172°; C14-C15-S16-N17 -125°; hydrogen bond N11-H···O7 2.09 Å | 0.079
4: C4-C5-C6-O7 8°; C5-C6-O8-C9 -161°; C6-O8-C9-C10 -68°; C9-C10-N11-H26 43°; C14-C15-S16-N17 -2°; hydrogen bond N11-H···O7 2.04 Å; hydrogen bond N20-H···O18 2.23 Å | 0.089
5: C4-C5-C6-O7 -174°; C5-C6-O8-C9 -170°; C6-O8-C9-C10 -83°; C9-C10-N11-H26 -156°; C14-C15-S16-N17 128° | 0.136

N#C[C@H](O)[C@H](O)CCCl

1: C2-C3-O4-H11 -75°; C2-C3-C5-O6 67°; C3-C5-O6-H13 152°; C3-C5-C7-C8 168°; C5-C7-C8-Cl9 54°; hydrogen bond O4-H···O6 2.24 Å | 0.000
2: C2-C3-O4-H11 51°; C2-C3-C5-O6 63°; C3-C5-O6-H13 54°; C3-C5-C7-C8 -176°; C5-C7-C8-Cl9 66° | 0.002
3: C2-C3-O4-H11 -81°; C2-C3-C5-O6 71°; C3-C5-O6-H13 -78°; C3-C5-C7-C8 -52°; C5-C7-C8-Cl9 -57°; hydrogen bond O4-H···O6 2.19 Å | 0.003
4: C2-C3-O4-H11 -77°; C2-C3-C5-O6 71°; C3-C5-O6-H13 -177°; C3-C5-C7-C8 -159°; C5-C7-C8-Cl9 -62°; hydrogen bond O4-H···O6 2.16 Å | 0.013
5: C2-C3-O4-H11 -172°; C2-C3-C5-O6 -178°; C3-C5-O6-H13 -171°; C3-C5-C7-C8 -161°; C5-C7-C8-Cl9 -62° | 0.016

N#C[C@H](O)[C@@H](O)CCCl

1: C2-C3-O4-H11 -73°; C2-C3-C5-O6 67°; C3-C5-O6-H13 -80°; C3-C5-C7-C8 180°; C5-C7-C8-Cl9 -64°; hydrogen bond O4-H···O6 2.30 Å | 0.000
2: C2-C3-O4-H11 65°; C2-C3-C5-O6 -180°; C3-C5-O6-H13 -57°; C3-C5-C7-C8 -179°; C5-C7-C8-Cl9 -66° | 0.042
3: C2-C3-O4-H11 -48°; C2-C3-C5-O6 -180°; C3-C5-O6-H13 -50°; C3-C5-C7-C8 -179°; C5-C7-C8-Cl9 -66° | 0.053
4: C2-C3-O4-H11 -75°; C2-C3-C5-O6 66°; C3-C5-O6-H13 -73°; C3-C5-C7-C8 179°; C5-C7-C8-Cl9 -178° | 0.061
5: C2-C3-O4-H11 70°; C2-C3-C5-O6 180°; C3-C5-O6-H13 -52°; C3-C5-C7-C8 -69°; C5-C7-C8-Cl9 79° | 0.073